**Reaction energies (calculated, gas phase, 298.15 K, from a machine-learned potential, ±2 kJ/mol)**

reaction: type; ΔH (kJ/mol); ΔG (kJ/mol)
CSC(C)(C)C[N+](=O)[O-] + ClCl → CSC(C)(CCl)C[N+](=O)[O-] + Cl: chlorination of a saturated carbon; -113.6; -109.7
CSC(C)(C)C[N+](=O)[O-] + C → CC[N+](=O)[O-] + CSC(C)C: exchange of groups with methane; 16.7; 2.7
CSC(C)(C)C[N+](=O)[O-] + C → CSC(C)(C)C + C[N+](=O)[O-]: exchange of groups with methane; 15.4; 2.4
CSC(C)(C)C[N+](=O)[O-] + OO → CS(=O)C(C)(C)C[N+](=O)[O-] + O: oxidation of the sulfur atom with hydrogen peroxide; -215.1; -209.6
CSCC(C)(C)Br → C=C(C)CSC + Br: loss of hydrogen bromide; 74.4; 26.4
CSCC(C)(C)Br + ClCl → CSC(Cl)C(C)(C)Br + Cl: chlorination of a saturated carbon; -113.5; -111.1
CSCC(C)(C)Br + ClCl → CC(C)(Br)CSCCl + Cl: chlorination of a saturated carbon; -113.7; -110.3
CSCC(C)(C)Br + OO → CS(=O)CC(C)(C)Br + O: oxidation of the sulfur atom with hydrogen peroxide; -214.6; -208.4
CSCC(C)(C)CO + C → CCO + CSCC(C)C: exchange of groups with methane; 25.0; 12.7
CSCC(C)(C)CO + OO → CS(=O)CC(C)(C)CO + O: oxidation of the sulfur atom with hydrogen peroxide; -233.5; -223.7
CSCC(C)(C)CO + ClCl → CSCC(C)(CO)CCl + Cl: chlorination of a saturated carbon; -118.1; -115.3
CSCC(C)(C)CO + ClCl → CSCC(C)(C)C(O)Cl + Cl: chlorination of a saturated carbon; -144.5; -139.3
CSCC(C)(C)Cl + C → CC(C)Cl + CCSC: exchange of groups with methane; 23.7; 11.5
CSCC(C)(C)Cl + C → CC + CSCC(C)Cl: exchange of groups with methane; 24.1; 17.2
CSCC(C)(C)Cl → CSC=C(C)C + Cl: loss of hydrogen chloride; 60.8; 11.3
CSCC(C)(C)Cl + OO → CS(=O)CC(C)(C)Cl + O: oxidation of the sulfur atom with hydrogen peroxide; -212.9; -206.8
CSCC(C)(C)F + ClCl → CC(C)(F)CSCCl + Cl: chlorination of a saturated carbon; -117.1; -113.4
CSCC(C)(C)F + C → CC + CSCC(C)F: exchange of groups with methane; 32.0; 26.1
CSCC(C)(C)F + OO → CS(=O)CC(C)(C)F + O: oxidation of the sulfur atom with hydrogen peroxide; -216.1; -208.8
CSCC(C)(C)F + ClCl → CSC(Cl)C(C)(C)F + Cl: chlorination of a saturated carbon; -115.3; -112.6
CSCC(C)(C)N(C)C + C → CN(C)C(C)(C)C + CSC: exchange of groups with methane; 12.4; 3.9
CSCC(C)(C)N(C)C + OO → CN(C)C(C)(C)CS(C)=O + O: oxidation of the sulfur atom with hydrogen peroxide; -217.7; -208.2
CSCC(C)(C)N(C)C + ClCl → CSCC(C)(C)N(C)CCl + Cl: chlorination of a saturated carbon; -148.5; -144.1
CSCC(C)(C)N(C)C + ClCl → CSC(Cl)C(C)(C)N(C)C + Cl: chlorination of a saturated carbon; -116.2; -112.1